Conformers of CO[C@H]1CNCO[C@H]1OC(F)(F)F, computed (isolated molecules, atoms numbered as in the SMILES, hydrogens last, machine-learned potential, ±0.1 kcal/mol)

conformer: shape, relative energy (kcal/mol)
1: C1-O2-C3-C4 75°; O7-C8-O9-C10 -92°; C8-O9-C10-F11 -63°; O2 on C3 equatorial; O9 on C8 axial, 0.00
2: C1-O2-C3-C4 164°; O7-C8-O9-C10 -96°; C8-O9-C10-F11 174°; O2 on C3 axial; O9 on C8 equatorial, 1.44
3: C1-O2-C3-C4 161°; O7-C8-O9-C10 -66°; C8-O9-C10-F11 -42°; O2 on C3 axial; O9 on C8 equatorial, 1.58
4: C1-O2-C3-C4 155°; O7-C8-O9-C10 -146°; C8-O9-C10-F11 12°; O2 on C3 equatorial; O9 on C8 axial, 2.34
5: C1-O2-C3-C4 88°; O7-C8-O9-C10 -66°; C8-O9-C10-F11 -42°; O2 on C3 axial; O9 on C8 equatorial, 2.59